## Conformers of N#C[C@]1(/C=N\O)CCOC1 (computed, gas phase, atoms numbered as in the SMILES, hydrogens last, ±0.4 kJ/mol)

conformer: shape | ΔE (kJ/mol)
1: C2-C3-C4-N5 -58°; C4-N5-O6-H12 176° | 0.0
2: C2-C3-C4-N5 64°; C4-N5-O6-H12 -177° | 1.0
3: C2-C3-C4-N5 66°; C4-N5-O6-H12 -177° | 2.2
4: C2-C3-C4-N5 175°; C4-N5-O6-H12 -179° | 3.1